## Conformers, calculated (gas phase, atoms numbered as in the SMILES, hydrogens last, from a machine-learned potential, ±0.4 kJ/mol)

### OCC[C@@H]1CSC[C@H](CO)C1

conformer	shape	energy above the lowest (kJ/mol)
1	H12-O1-C2-C3 175°; O1-C2-C3-C4 55°; C2-C3-C4-C5 -177°; C7-C8-C9-O10 60°; C8-C9-O10-H25 64°; C3 on C4 equatorial; C9 on C8 equatorial	0.0
2	H12-O1-C2-C3 -64°; O1-C2-C3-C4 -55°; C2-C3-C4-C5 -60°; C7-C8-C9-O10 59°; C8-C9-O10-H25 66°; C3 on C4 equatorial; C9 on C8 equatorial	1.6
3	H12-O1-C2-C3 177°; O1-C2-C3-C4 56°; C2-C3-C4-C5 -177°; C7-C8-C9-O10 -62°; C8-C9-O10-H25 -180°; C3 on C4 equatorial; C9 on C8 equatorial	1.9
4	H12-O1-C2-C3 -64°; O1-C2-C3-C4 -173°; C2-C3-C4-C5 -66°; C7-C8-C9-O10 61°; C8-C9-O10-H25 178°; C3 on C4 equatorial; C9 on C8 equatorial	3.4
5	H12-O1-C2-C3 178°; O1-C2-C3-C4 71°; C2-C3-C4-C5 -74°; C7-C8-C9-O10 -63°; C8-C9-O10-H25 179°; C3 on C4 equatorial; C9 on C8 equatorial	4.6

### COc1ccc(C(C[N+](=O)[O-])(OC)OC)cc1

conformer	shape	energy above the lowest (kJ/mol)
1	C1-O2-C3-C4 179°; C5-C6-C7-C8 71°; C6-C7-C8-N9 60°; C7-C8-N9-O10 85°; C6-C7-O12-C13 -179°	0.0
2	C1-O2-C3-C4 -179°; C5-C6-C7-C8 106°; C6-C7-C8-N9 -61°; C7-C8-N9-O10 93°; C6-C7-O12-C13 179°	1.2
3	C1-O2-C3-C4 -1°; C5-C6-C7-C8 84°; C6-C7-C8-N9 -49°; C7-C8-N9-O10 99°; C6-C7-O12-C13 -179°	9.8
4	C1-O2-C3-C4 -2°; C5-C6-C7-C8 94°; C6-C7-C8-N9 47°; C7-C8-N9-O10 80°; C6-C7-O12-C13 63°	10.2
5	C1-O2-C3-C4 -179°; C5-C6-C7-C8 68°; C6-C7-C8-N9 -139°; C7-C8-N9-O10 -84°; C6-C7-O12-C13 -60°	11.4